**Electron affinities of radicals (calculated, isolated molecules, 298.15 K, from a machine-learned potential, ±2 kJ/mol)**

| radical | anion | electron affinity (kJ/mol) |
| --- | --- | --- |
| CSCCC(CN)C[S] | CSCCC(CN)C[S-] | 220 |
| [NH]CC=CCC=O | [NH-]CC=CCC=O | 110 |
| NCC=C[CH]C=O | NCC=C[CH-]C=O | 183 |
| [CH2]C(=O)OC=CC=CO | [CH2-]C(=O)OC=CC=CO | 224 |
| CC(=O)OC=CC=C[O] | CC(=O)OC=CC=C[O-] | 198 |
| CC(C)(C)C(=O)[CH]C=O | CC(C)(C)C(=O)[CH-]C=O | 275 |
| C=C[C](C=O)C1CO1 | C=C[C-](C=O)C1CO1 | 209 |